**Reaction enthalpies from bond strengths, computed (isolated molecules, 298.15 K, bond dissociation enthalpies in kJ/mol, from a machine-learned potential, ±3 kJ/mol)**

FCC(c1ccccc1)c1ccncc1 + hydrogen fluoride, F -> fluorobenzene, Fc1ccccc1 + FCCc1ccncc1
Broken: C-C in FCC(c1ccccc1)c1ccncc1 384.4, F-H in hydrogen fluoride, F 570.3
Formed: C-F in fluorobenzene, Fc1ccccc1 529.5, C-H in FCCc1ccncc1 379.3
ΔH = 954.7 - 908.8 = 45.9 kJ/mol

FCCc1ccccc1 + hydrogen bromide, Br -> BrCCc1ccccc1 + hydrogen fluoride, F
Broken: C-F in FCCc1ccccc1 474.9, Br-H in hydrogen bromide, Br 364.7
Formed: C-Br in BrCCc1ccccc1 300.5, F-H in hydrogen fluoride, F 570.3
ΔH = 839.6 - 870.8 = -31.2 kJ/mol

N#CC(c1ccccc1)c1ccc(F)cc1 + methane, C -> CC(c1ccccc1)c1ccc(F)cc1 + hydrogen cyanide, C#N
Broken: C-C in N#CC(c1ccccc1)c1ccc(F)cc1 421.4, C-H in methane, C 438.0
Formed: C-C in CC(c1ccccc1)c1ccc(F)cc1 300.1, C-H in hydrogen cyanide, C#N 528.3
ΔH = 859.4 - 828.4 = 31.0 kJ/mol

N#CCC(CCO)c1ccccc1 + methane, C -> methanol, CO + CCC(CC#N)c1ccccc1
Broken: O-C in N#CCC(CCO)c1ccccc1 397.2, C-H in methane, C 438.0
Formed: O-C in methanol, CO 384.1, C-H in CCC(CC#N)c1ccccc1 425.8
ΔH = 835.2 - 809.9 = 25.3 kJ/mol

N#Cc1ccc(C(C#N)c2ccccc2)cc1 + hydrogen, [H][H] -> cyanomethylbenzene, N#CCc1ccccc1 + benzonitrile, N#Cc1ccccc1
Broken: C-C in N#Cc1ccc(C(C#N)c2ccccc2)cc1 346.0, H-H in hydrogen, [H][H] 435.4
Formed: C-H in cyanomethylbenzene, N#CCc1ccccc1 341.8, C-H in benzonitrile, N#Cc1ccccc1 473.4
ΔH = 781.4 - 815.2 = -33.8 kJ/mol

N#Cc1ccc(C(F)c2ccccc2)cc1 + chlorine, ClCl -> hydrogen chloride, Cl + N#Cc1ccc(C(F)c2cccc(Cl)c2)cc1
Broken: H-C in N#Cc1ccc(C(F)c2ccccc2)cc1 472.9, Cl-Cl in chlorine, ClCl 242.0
Formed: H-Cl in hydrogen chloride, Cl 431.1, C-Cl in N#Cc1ccc(C(F)c2cccc(Cl)c2)cc1 403.1
ΔH = 714.9 - 834.2 = -119.3 kJ/mol